Computed conformers (isolated molecules, atoms numbered as in the SMILES, hydrogens last, ±0.4 kJ/mol):

**COC(=O)[C@@H]1CCC[C@](NOCO[Si](C)(C)C)(C(F)F)S1**

conformer: shape | relative energy (kJ/mol)
- 1: C1-O2-C3-O4 1°; O2-C3-C5-C6 179°; C8-C9-N10-O11 -72°; C9-N10-O11-C12 129°; N10-O11-C12-O13 -81°; C3 on C5 equatorial; N10 on C9 axial; C18 on C9 equatorial | 0.0
- 2: C1-O2-C3-O4 1°; O2-C3-C5-C6 179°; C8-C9-N10-O11 145°; C9-N10-O11-C12 107°; N10-O11-C12-O13 -83°; C3 on C5 equatorial; N10 on C9 axial; C18 on C9 equatorial | 2.1
- 3: C1-O2-C3-O4 2°; O2-C3-C5-C6 -180°; C8-C9-N10-O11 66°; C9-N10-O11-C12 -135°; N10-O11-C12-O13 74°; C3 on C5 equatorial; N10 on C9 axial; C18 on C9 equatorial | 3.1
- 4: C1-O2-C3-O4 2°; O2-C3-C5-C6 -146°; C8-C9-N10-O11 -56°; C9-N10-O11-C12 137°; N10-O11-C12-O13 69° | 9.9

**COC(=O)[C@@H]1CCC[C@@H](P(C)C)CN1**

- 1: C1-O2-C3-O4 1°; O2-C3-C5-C6 -47°; C8-C9-P10-C11 -171°; hydrogen bond N14-H···O4 2.16 Å | 0.0
- 2: C1-O2-C3-O4 -1°; O2-C3-C5-C6 -75°; C8-C9-P10-C11 -161°; hydrogen bond N14-H···O4 2.18 Å | 1.5
- 3: C1-O2-C3-O4 -1°; O2-C3-C5-C6 -78°; C8-C9-P10-C11 -161° | 1.5
- 4: C1-O2-C3-O4 0°; O2-C3-C5-C6 -50°; C8-C9-P10-C11 70°; hydrogen bond N14-H···O4 2.17 Å | 4.3
- 5: C1-O2-C3-O4 -1°; O2-C3-C5-C6 -75°; C8-C9-P10-C11 -171°; hydrogen bond N14-H···O4 2.18 Å | 5.0

**COC(=O)[C@@H]1CCC[C@@](SC)(S(=O)(=O)[C@@H]2C[C@H]3CCCS[C@@H]3C2)O1**

- 1: C1-O2-C3-O4 -1°; O2-C3-C5-C6 91°; C8-C9-S10-C11 -162°; C8-C9-S12-O13 -38°; C9-S12-C15-C16 -169° | 0.0
- 2: C1-O2-C3-O4 -1°; O2-C3-C5-C6 157°; C8-C9-S10-C11 -141°; C8-C9-S12-O13 68°; C9-S12-C15-C16 -156° | 1.0
- 3: C1-O2-C3-O4 0°; O2-C3-C5-C6 142°; C8-C9-S10-C11 52°; C8-C9-S12-O13 64°; C9-S12-C15-C16 67° | 2.1
- 4: C1-O2-C3-O4 -1°; O2-C3-C5-C6 -82°; C8-C9-S10-C11 -76°; C8-C9-S12-O13 157°; C9-S12-C15-C16 -178°; C3 on C5 equatorial; S10 on C9 equatorial; S12 on C9 axial; C16 on C17 equatorial; C23 on C22 equatorial | 3.2
- 5: C1-O2-C3-O4 0°; O2-C3-C5-C6 -32°; C8-C9-S10-C11 178°; C8-C9-S12-O13 -179°; C9-S12-C15-C16 -171° | 3.5

**COC(=O)[C@@H]1CCC[C@@](SC)(S(=O)(=O)[C@H]2C[C@H]3CCCS[C@H]3C2)O1**

- 1: C1-O2-C3-O4 -4°; O2-C3-C5-C6 -5°; C8-C9-S10-C11 -176°; C8-C9-S12-O13 -167°; C9-S12-C15-C16 79°; C3 on C5 axial; S10 on C9 axial; S12 on C9 equatorial; C16 on C17 equatorial; C23 on C22 axial | 0.0
- 2: C1-O2-C3-O4 1°; O2-C3-C5-C6 -63°; C8-C9-S10-C11 50°; C8-C9-S12-O13 58°; C9-S12-C15-C16 168° | 13.8
- 3: C1-O2-C3-O4 1°; O2-C3-C5-C6 165°; C8-C9-S10-C11 50°; C8-C9-S12-O13 -59°; C9-S12-C15-C16 -179° | 14.4
- 4: C1-O2-C3-O4 -1°; O2-C3-C5-C6 116°; C8-C9-S10-C11 -144°; C8-C9-S12-O13 69°; C9-S12-C15-C16 94° | 16.5
- 5: C1-O2-C3-O4 -1°; O2-C3-C5-C6 -72°; C8-C9-S10-C11 44°; C8-C9-S12-O13 65°; C9-S12-C15-C16 170° | 16.8

**COC(=O)[C@@H]1CCC[C@](SC)(S(=O)(=O)[C@@H]2C[C@@H]3CCCS[C@H]3C2)O1**

- 1: C1-O2-C3-O4 -1°; O2-C3-C5-C6 113°; C8-C9-S10-C11 -36°; C8-C9-S12-O13 179°; C9-S12-C15-C16 -70°; C3 on C5 equatorial; S10 on C9 axial; S12 on C9 equatorial; C16 on C17 equatorial; C23 on C22 equatorial | 0.0
- 2: C1-O2-C3-O4 2°; O2-C3-C5-C6 -160°; C8-C9-S10-C11 168°; C8-C9-S12-O13 163°; C9-S12-C15-C16 57° | 3.0
- 3: C1-O2-C3-O4 -3°; O2-C3-C5-C6 -31°; C8-C9-S10-C11 -54°; C8-C9-S12-O13 62°; C9-S12-C15-C16 -88° | 4.9
- 4: C1-O2-C3-O4 0°; O2-C3-C5-C6 148°; C8-C9-S10-C11 158°; C8-C9-S12-O13 47°; C9-S12-C15-C16 -161° | 7.5
- 5: C1-O2-C3-O4 9°; O2-C3-C5-C6 156°; C8-C9-S10-C11 170°; C8-C9-S12-O13 -56°; C9-S12-C15-C16 -154° | 11.4

**COC(=O)[C@@H]1CCCC1(C)C**

- 1: C1-O2-C3-O4 0°; O2-C3-C5-C6 -160° | 0.0
- 2: C1-O2-C3-O4 -1°; O2-C3-C5-C6 24° | 3.7
- 3: C1-O2-C3-O4 0°; O2-C3-C5-C6 41° | 5.1
- 4: C1-O2-C3-O4 0°; O2-C3-C5-C6 -41° | 5.2